Effects of one substituent, computed (isolated molecules, 298.15 K, machine-learned potential, ±0.5 kcal/mol):

Bond dissociation enthalpy:

substituent     molecule                product                       bond dissociation enthalpy (kcal/mol)
methoxymethyl   C#CCNC(=O)NCOC          C#CCN[C]=O + COC[NH]          95.9
2-oxopropyl     C#CCNC(=O)NCC(C)=O      C#CCN[C]=O + CC(=O)C[NH]      95.5
isopropenyl     C#CCNC(=O)NC(=C)C       C#CCN[C]=O + C=C(C)[NH]       79.9
fluoromethyl    C#CCNC(=O)NCF           C#CCN[C]=O + [NH]CF           94.3
benzyl          C#CCNC(=O)NCc1ccccc1    C#CCN[C]=O + [NH]Cc1ccccc1    94.8
methylsulfonyl  C#CCNC(=O)NS(C)(=O)=O   C#CCN[C]=O + CS([NH])(=O)=O   95.5
propynyl        C#CCNC(=O)NC#CC         C#CCN[C]=O + CC#C[NH]         78.3
H               C#CCNC(N)=O             C#CCN[C]=O + [NH2]            97.0
acetoxy         C#CCNC(=O)NOC(C)=O      C#CCN[C]=O + CC(=O)O[NH]      79.5
4-fluorophenyl  C#CCNC(=O)Nc1ccc(F)cc1  C#CCN[C]=O + [NH]c1ccc(F)cc1  80.1
2-furyl         C#CCNC(=O)Nc1ccco1      C#CCN[C]=O + [NH]c1ccco1      70.2

Hydrogenation of the C=O bond with [H][H]:

substituent     molecule                                 product                  reaction enthalpy (kcal/mol)
difluoromethyl  O=C(CC(F)F)CC1CCC1                       OC(CC(F)F)CC1CCC1        -14.8
4-methylphenyl  Cc1ccc(CC(=O)CC2CCC2)cc1                 Cc1ccc(CC(O)CC2CCC2)cc1  -15.0
methoxy         COCC(=O)CC1CCC1                          COCC(O)CC1CCC1           -17.2
carbamoyl       NC(=O)CC(=O)CC1CCC1                      NC(=O)CC(O)CC1CCC1       -15.0
H               (2-oxopropyl)cyclobutane, CC(=O)CC1CCC1  CC(O)CC1CCC1             -12.8
hydroxy         O=C(CO)CC1CCC1                           OCC(O)CC1CCC1            -13.3

Proton affinity:

substituent      molecule              product                    proton affinity (kcal/mol)
amino            CC(C)(C)CNCN          CC(C)(C)C[NH2+]CN          231.4
aminomethyl      CC(C)(C)CNCCN         CC(C)(C)C[NH2+]CCN         237.5
methoxy          COCNCC(C)(C)C         COC[NH2+]CC(C)(C)C         225.7
acetyl           CC(=O)CNCC(C)(C)C     CC(=O)C[NH2+]CC(C)(C)C     230.0
chloro           CC(C)(C)CNCCl         CC(C)(C)C[NH2+]CCl         215.0
fluoro           CC(C)(C)CNCF          CC(C)(C)C[NH2+]CF          213.8
mercapto         CC(C)(C)CNCS          CC(C)(C)C[NH2+]CS          222.8
cyano            CC(C)(C)CNCC#N        CC(C)(C)C[NH2+]CC#N        212.6
benzyl           CC(C)(C)CNCCc1ccccc1  CC(C)(C)C[NH2+]CCc1ccccc1  234.5
tert-butyl       CC(C)(C)CNCC(C)(C)C   CC(C)(C)C[NH2+]CC(C)(C)C   233.4
trifluoromethyl  CC(C)(C)CNCC(F)(F)F   CC(C)(C)C[NH2+]CC(F)(F)F   217.5
methoxycarbonyl  COC(=O)CNCC(C)(C)C    COC(=O)C[NH2+]CC(C)(C)C    228.8
vinyl            C=CCNCC(C)(C)C        C=CC[NH2+]CC(C)(C)C        229.8
isopropyl        CC(C)CNCC(C)(C)C      CC(C)C[NH2+]CC(C)(C)C      232.7
formyl           CC(C)(C)CNCC=O        CC(C)(C)C[NH2+]CC=O        225.7
ethynyl          C#CCNCC(C)(C)C        C#CC[NH2+]CC(C)(C)C        225.4
carbamoyl        CC(C)(C)CNCC(N)=O     CC(C)(C)C[NH2+]CC(N)=O     229.6
phenyl           CC(C)(C)CNCc1ccccc1   CC(C)(C)C[NH2+]Cc1ccccc1   232.2
acetamido        CC(=O)NCNCC(C)(C)C    CC(=O)NC[NH2+]CC(C)(C)C    232.1
methylthio       CSCNCC(C)(C)C         CSC[NH2+]CC(C)(C)C         226.0